## Effects of one substituent, computed (gas phase, 298.15 K, from a machine-learned potential, ±2 kJ/mol)

### Bond dissociation enthalpy

| substituent | molecule | product | bond dissociation enthalpy (kJ/mol) |
| --- | --- | --- | --- |
| acetamido | COC(CNC(C)=O)(OC)P(C)C | CO[C](OC)P(C)C + [CH2]NC(C)=O | 322.6 |
| methoxy | COCC(OC)(OC)P(C)C | [CH2]OC + CO[C](OC)P(C)C | 325.5 |
| hydroxy | COC(CO)(OC)P(C)C | CO[C](OC)P(C)C + [CH2]O | 331.3 |
| silyl | COC(C[SiH3])(OC)P(C)C | CO[C](OC)P(C)C + [CH2][SiH3] | 331.6 |
| oxiranyl | COC(CC1CO1)(OC)P(C)C | CO[C](OC)P(C)C + [CH2]C1CO1 | 331.6 |
| cyclobutyl | COC(CC1CCC1)(OC)P(C)C | CO[C](OC)P(C)C + [CH2]C1CCC1 | 336.4 |
| chloromethyl | COC(CCCl)(OC)P(C)C | CO[C](OC)P(C)C + [CH2]CCl | 339.0 |
| H | COC(C)(OC)P(C)C | CO[C](OC)P(C)C + [CH3] | 345.7 |

### Hydrogenation of the C=O bond with [H][H]

| substituent | molecule | product | reaction enthalpy (kJ/mol) |
| --- | --- | --- | --- |
| chloro | NC(CCl)CC=O | NC(CCl)CCO | -77.6 |
| cyclopropyl | NC(CC=O)CC1CC1 | NC(CCO)CC1CC1 | -77.2 |
| benzyl | NC(CC=O)CCc1ccccc1 | NC(CCO)CCc1ccccc1 | -75.6 |
| isopropyl | CC(C)CC(N)CC=O | CC(C)CC(N)CCO | -75.5 |
| H | CC(N)CC=O | CC(N)CCO | -75.4 |
| amino | NCC(N)CC=O | NCC(N)CCO | -72.7 |
| aminomethyl | NCCC(N)CC=O | NCCC(N)CCO | -69.1 |

### Proton affinity

| substituent | molecule | product | proton affinity (kJ/mol) |
| --- | --- | --- | --- |
| nitro | CCc1cncc([N+](=O)[O-])c1 | CCc1c[nH+]cc([N+](=O)[O-])c1 | 891.6 |
| cyano | CCc1cncc(C#N)c1 | CCc1c[nH+]cc(C#N)c1 | 893.4 |
| trifluoromethyl | CCc1cncc(C(F)(F)F)c1 | CCc1c[nH+]cc(C(F)(F)F)c1 | 910.9 |
| methylsulfonyl | CCc1cncc(S(C)(=O)=O)c1 | CCc1c[nH+]cc(S(C)(=O)=O)c1 | 913.0 |
| formyl | CCc1cncc(C=O)c1 | CCc1c[nH+]cc(C=O)c1 | 920.0 |
| fluoro | CCc1cncc(F)c1 | CCc1c[nH+]cc(F)c1 | 920.9 |
| chloro | CCc1cncc(Cl)c1 | CCc1c[nH+]cc(Cl)c1 | 923.9 |
| bromo | CCc1cncc(Br)c1 | CCc1c[nH+]cc(Br)c1 | 925.7 |
| carboxy | CCc1cncc(C(=O)O)c1 | CCc1c[nH+]cc(C(=O)O)c1 | 928.4 |
| acetyl | CCc1cncc(C(C)=O)c1 | CCc1c[nH+]cc(C(C)=O)c1 | 934.1 |
| carbamoyl | CCc1cncc(C(N)=O)c1 | CCc1c[nH+]cc(C(N)=O)c1 | 935.3 |
| ethynyl | C#Cc1cncc(CC)c1 | C#Cc1c[nH+]cc(CC)c1 | 938.1 |
| methoxycarbonyl | CCc1cncc(C(=O)OC)c1 | CCc1c[nH+]cc(C(=O)OC)c1 | 939.2 |
| mercapto | CCc1cncc(S)c1 | CCc1c[nH+]cc(S)c1 | 940.6 |
| hydroxy | CCc1cncc(O)c1 | CCc1c[nH+]cc(O)c1 | 946.7 |
| H | CCc1cccnc1 (3-ethylpyridine) | CCc1ccc[nH+]c1 | 946.9 |
| acetoxy | CCc1cncc(OC(C)=O)c1 | CCc1c[nH+]cc(OC(C)=O)c1 | 950.8 |
| vinyl | C=Cc1cncc(CC)c1 | C=Cc1c[nH+]cc(CC)c1 | 953.8 |
| methylthio | CCc1cncc(SC)c1 | CCc1c[nH+]cc(SC)c1 | 955.8 |
| methyl | CCc1cncc(C)c1 | CCc1c[nH+]cc(C)c1 | 959.4 |
| methoxy | CCc1cncc(OC)c1 | CCc1c[nH+]cc(OC)c1 | 959.7 |
| phenyl | CCc1cncc(-c2ccccc2)c1 | CCc1c[nH+]cc(-c2ccccc2)c1 | 962.0 |
| ethyl | CCc1cncc(CC)c1 | CCc1c[nH+]cc(CC)c1 | 962.4 |
| hydroxymethyl | CCc1cncc(CO)c1 | CCc1c[nH+]cc(CO)c1 | 963.4 |
| acetamido | CCc1cncc(NC(C)=O)c1 | CCc1c[nH+]cc(NC(C)=O)c1 | 963.7 |
| isopropyl | CCc1cncc(C(C)C)c1 | CCc1c[nH+]cc(C(C)C)c1 | 965.2 |
| cyclopropyl | CCc1cncc(C2CC2)c1 | CCc1c[nH+]cc(C2CC2)c1 | 966.1 |
| amino | CCc1cncc(N)c1 | CCc1c[nH+]cc(N)c1 | 969.1 |
| benzyl | CCc1cncc(Cc2ccccc2)c1 | CCc1c[nH+]cc(Cc2ccccc2)c1 | 969.2 |
| tert-butyl | CCc1cncc(C(C)(C)C)c1 | CCc1c[nH+]cc(C(C)(C)C)c1 | 970.3 |
| aminomethyl | CCc1cncc(CN)c1 | CCc1c[nH+]cc(CN)c1 | 970.4 |
| dimethylamino | CCc1cncc(N(C)C)c1 | CCc1c[nH+]cc(N(C)C)c1 | 988.0 |